Molecules relaxed and distorted: calculated positions (Å); atoms in the order of the SMILES, hydrogens last

## COC/N=C\C=C\S(C)(=O)=O

Relaxed:
atom	x (Å)	y (Å)	z (Å)
C1	3.61	2.43	0.97
O2	2.64	2.59	-0.04
C3	1.59	1.69	0.10
N4	2.04	0.33	-0.14
C5	1.18	-0.62	-0.19
C6	-0.27	-0.50	-0.02
C7	-1.06	-1.58	-0.07
S8	-2.79	-1.43	0.22
C9	-3.50	-1.85	-1.33
O10	-3.15	-2.44	1.17
O11	-3.07	-0.05	0.48
H12	4.38	3.17	0.79
H13	3.17	2.61	1.96
H14	4.05	1.43	0.95
H15	1.15	1.76	1.10
H16	0.84	1.99	-0.64
H17	1.57	-1.62	-0.37
H18	-0.72	0.46	0.16
H19	-0.69	-2.58	-0.23
H20	-3.20	-2.86	-1.60
H21	-3.19	-1.13	-2.08
H22	-4.58	-1.81	-1.18

2.66 eV higher:
atom	x (Å)	y (Å)	z (Å)
C1	3.61	2.43	0.97
O2	2.64	2.59	-0.04
C3	1.59	1.69	0.10
N4	2.04	0.33	-0.14
C5	1.18	-0.62	-0.19
C6	-0.13	-0.79	-0.08
C7	-1.06	-1.58	-0.07
S8	-2.79	-1.43	0.22
C9	-3.50	-1.85	-1.33
O10	-3.15	-2.44	1.17
O11	-3.07	-0.05	0.48
H12	4.38	3.17	0.79
H13	3.17	2.61	1.96
H14	4.05	1.43	0.95
H15	1.15	1.76	1.10
H16	0.84	1.99	-0.64
H17	1.57	-1.62	-0.37
H18	-0.72	0.46	0.16
H19	-0.69	-2.58	-0.23
H20	-3.20	-2.86	-1.60
H21	-3.19	-1.13	-2.08
H22	-4.58	-1.81	-1.18

## CC(C)[C@H]1CC[C@H](C=O)C1

0.28 eV higher:
atom	x (Å)	y (Å)	z (Å)
C1	-2.69	-0.08	-0.32
C2	-1.54	0.16	0.60
C3	-1.73	-0.79	1.78
C4	-0.19	-0.05	-0.08
C5	0.10	0.91	-1.24
C6	1.62	0.83	-1.46
C7	2.21	0.29	-0.14
C8	2.82	-1.09	-0.27
O9	2.85	-1.75	-1.28
C10	1.02	0.19	0.84
H11	-3.65	0.12	0.10
H12	-2.67	-1.02	-0.83
H13	-2.62	0.70	-1.21
H14	-1.56	1.19	0.97
H15	-2.71	-0.64	2.24
H16	-0.97	-0.64	2.55
H17	-1.68	-1.83	1.44
H18	-0.14	-1.08	-0.45
H19	-0.46	0.66	-2.14
H20	-0.19	1.91	-0.94
H21	1.86	0.13	-2.26
H22	2.04	1.79	-1.71
H23	2.99	0.93	0.28
H24	3.24	-1.49	0.67
H25	1.16	-0.58	1.59
H26	0.89	1.15	1.36

Relaxed:
atom	x (Å)	y (Å)	z (Å)
C1	-2.68	-0.01	-0.40
C2	-1.54	0.16	0.60
C3	-1.73	-0.79	1.78
C4	-0.19	-0.05	-0.08
C5	0.10	0.91	-1.24
C6	1.62	0.83	-1.46
C7	2.21	0.29	-0.14
C8	2.82	-1.09	-0.27
O9	2.85	-1.75	-1.28
C10	1.02	0.19	0.84
H11	-3.65	0.12	0.10
H12	-2.67	-1.02	-0.83
H13	-2.62	0.70	-1.21
H14	-1.56	1.19	0.97
H15	-2.71	-0.64	2.24
H16	-0.97	-0.64	2.55
H17	-1.68	-1.83	1.44
H18	-0.14	-1.08	-0.45
H19	-0.46	0.66	-2.14
H20	-0.19	1.91	-0.94
H21	1.86	0.13	-2.26
H22	2.04	1.79	-1.71
H23	2.99	0.93	0.28
H24	3.24	-1.49	0.67
H25	1.16	-0.58	1.59
H26	0.89	1.15	1.36